# Calculated isomers (gas phase, 298.15 K, from a machine-learned potential, ±3 kJ/mol)

## C7H12FNO2

isomer: ΔH relative to the lowest isomer listed (kJ/mol)
- CN(C)[C@@H]1C(=O)OC[C@H]1CF: 0.0
- C[C@@H]1CC[C@H](F)C[C@H]1[N+](=O)[O-]: 156.6

## C12H11NO

- NCc1ccc2cccc(C=O)c2c1: 0.0
- OCc1ccc(-c2ccccc2)nc1: 17.8
- Nc1ccc(Oc2ccccc2)cc1: 27.8
- COc1cccnc1-c1ccccc1: 55.1
- O=Cc1cccc2cc(C3CC3)[nH]c12: 55.2
- CC(=O)c1cccc(/C=C/CC#N)c1: 59.3
- c1ccc(COc2cccnc2)cc1: 63.4
- C#C[C@@H](C=C)NC(=O)c1ccccc1: 200.7

## C7H15NOS

- CSC(C)(C)CNC(C)=O: 0.0
- CSCC(C)(C)NC(C)=O: 2.3
- CSCC[C@@H](C)NC(C)=O: 10.7
- CS[C@@H]1CC[C@@H](N)C[C@H]1O: 45.4
- C[S@@](=O)[N@]1C[C@H]1C(C)(C)C: 198.5
- C[S@@](=O)[C@@H]1N[C@H]1C(C)(C)C: 206.1
- CN(C)[C@@H]1CC[C@H]1[S@@](C)=O: 240.4
- C[S@@](=O)[C@@H]1C[N@@]1C(C)(C)C: 241.9

## C13H22N4O3

- CC(=O)N[C@@H]1CCN[C@@]2(O)OC[C@@](C#N)(CN)CC[C@@H]12: 0.0
- CO[C@@H]1CCC[C@H](C(=O)NCNc2cc(CO)n[nH]2)C1: 81.9
- O=C(NCCC1(CCO)CCCC1)c1c[nH]nc1NO: 192.0
- CC[C@@H]1CCC[C@H](NC(C)=O)CC[C@@H]1Oc1nnno1: 199.2
- CC(=O)ONc1[nH]nc(OCCC2CCCCC2)c1N: 201.1
- C[C@@](NO)(c1nc(O)n[nH]1)[C@@H]1COC[C@@H]2CCC[C@@H]2C1: 204.7
- CN1CCO[C@@]1(C=O)[C@@H](COC(C)(C)C)n1cnnc1: 219.1
- CCc1cc(N(OC=O)C(C)C)cc(NNCCO)n1: 241.2
- NN[C@@H]1CCCC[C@H]2OCC[C@@H](COc3nnco3)[C@@H]12: 274.9
- CC(C)(C)[C@@H]1NCNC[C@@H]1CC(=O)c1nocc1NO: 363.8
- CN(C)[C@@H]1C[C@H]([N+](=O)[O-])[C@@H](CCCc2cnoc2)CN1: 464.4

## C11H16N2S

- CN(c1ccccc1)[C@@H]1CCSCN1: 0.0
- SN1CCN(Cc2ccccc2)CC1: 27.5

## C7H10N8O

- CC(C)c1nnc(NC(=O)n2cnnn2)[nH]1: 0.0
- CC(C)(c1n[nH]c(/C=N\O)n1)n1cnnn1: 175.1
- C(=N/OCCCn1cncn1)/c1nnn[nH]1: 215.7
- CC(C)(C)c1nc(/N=N/c2nnon2)n[nH]1: 304.1